## Electron affinities of radicals (calculated, isolated molecules, 298.15 K, ±1.9 kJ/mol)

radical: anion; electron affinity (kJ/mol)
O=C([CH]F)OC(F)(F)F: O=C([CH-]F)OC(F)(F)F; 241.2
[O]CCC=CCF: [O-]CCC=CCF; 213.3
[NH]C(=O)c1cncnc1: [NH-]C(=O)c1cncnc1; 337.3
[O]OCC1CO1: [O-]OCC1CO1; 146.4